A relaxed molecule, calculated positions (Å). Atoms in the order of the SMILES, hydrogens last

**COCOC(=N)CS(C)(=O)=O**

atom x y z
C1 0.740 1.822 1.579
O2 1.893 1.161 1.060
C3 1.878 -0.205 1.228
O4 1.045 -0.834 0.238
C5 -0.211 -1.195 0.589
N6 -0.618 -1.189 1.785
C7 -0.984 -1.560 -0.643
S8 -1.551 -0.120 -1.551
C9 -0.101 0.570 -2.279
O10 -2.390 -0.617 -2.600
O11 -2.065 0.815 -0.594
H12 -0.151 1.592 0.995
H13 0.947 2.885 1.522
H14 0.569 1.532 2.617
H15 1.527 -0.501 2.216
H16 2.878 -0.567 1.019
H17 -1.590 -1.470 1.831
H18 -0.391 -2.165 -1.327
H19 -1.907 -2.081 -0.398
H20 0.589 0.875 -1.499
H21 0.347 -0.167 -2.940
H22 -0.455 1.425 -2.850